Distorted molecules: calculated positions (Å) and forces (eV/Å, ±0.009); atoms in the order of the SMILES, hydrogens last

CC(=O)O[C@@H]([SiH3])CC(N)=O

Energy above the relaxed shape: 1.014 eV

atom	x (Å)	y (Å)	z (Å)	Fx (eV/Å)	Fy (eV/Å)	Fz (eV/Å)
C1	2.827	1.013	-0.269	0.150	-3.677	3.145
C2	1.438	0.874	0.301	-0.272	2.393	3.301
O3	1.081	1.258	1.441	1.082	-1.219	-2.227
O4	0.576	0.450	-0.589	-0.555	-1.202	-0.459
C5	-0.820	0.307	-0.193	-1.061	-0.088	0.622
Si6	-1.695	1.260	-1.517	-2.738	-0.295	-0.300
C7	-1.296	-1.184	-0.207	0.658	1.872	3.952
C8	-0.656	-2.048	0.891	1.034	-4.321	-1.179
N9	-0.159	-1.505	2.021	-0.572	3.360	-1.107
O10	-0.574	-3.313	0.690	-0.564	3.601	0.622
H11	3.559	1.337	0.495	-0.655	-0.241	-0.418
H12	3.063	-0.035	-0.613	0.179	1.235	0.040
H13	2.785	1.660	-1.032	0.028	2.146	-2.908
H14	-1.011	0.833	0.795	0.450	-0.812	-1.090
H15	-1.666	0.621	-2.845	0.381	-0.086	0.034
H16	-3.232	1.324	-1.213	1.303	-0.095	-0.027
H17	-1.232	2.600	-1.558	0.547	1.007	-0.082
H18	-1.128	-1.610	-1.114	0.695	-1.362	-2.492
H19	-2.359	-1.286	0.008	-0.200	0.537	-0.132
H20	0.082	-0.484	2.061	-0.520	-1.464	-0.086
H21	0.305	-2.056	2.675	0.625	-1.286	0.792

N#Cc1ccc(CC[C@@H](F)Br)cc1

Energy above the relaxed shape: 3.597 eV

atom	x (Å)	y (Å)	z (Å)	Fx (eV/Å)	Fy (eV/Å)	Fz (eV/Å)
N1	1.218	4.263	-2.706	0.931	0.892	-0.076
C2	0.997	3.231	-2.229	0.415	5.595	-2.982
C3	0.431	2.142	-1.875	9.276	-5.393	7.383
C4	1.677	1.334	-0.835	-2.064	0.361	-1.157
C5	1.396	0.104	-0.256	0.894	1.951	-0.699
C6	0.168	-0.522	-0.465	-1.737	-0.049	-0.766
C7	-0.156	-1.834	0.199	-0.003	-0.021	-0.030
C8	-1.165	-1.680	1.337	-0.032	-0.006	0.027
C9	-0.724	-0.734	2.423	-0.004	-0.015	0.015
F10	-1.719	-0.608	3.346	0.008	0.006	-0.009
Br11	0.868	-1.378	3.339	0.005	-0.008	-0.006
C12	-0.780	0.110	-1.273	0.873	-1.402	1.211
C13	-0.515	1.339	-1.856	-7.297	-1.549	-2.531
H14	2.630	1.814	-0.670	-0.020	0.221	-0.134
H15	2.138	-0.376	0.368	0.092	0.026	0.030
H16	-0.578	-2.522	-0.535	0.007	0.023	0.011
H17	0.758	-2.289	0.580	0.008	0.000	0.008
H18	-1.382	-2.648	1.789	0.016	0.010	-0.006
H19	-2.103	-1.275	0.948	0.021	-0.013	0.004
H20	-0.461	0.256	2.061	0.000	0.022	-0.008
H21	-1.736	-0.366	-1.448	0.072	0.115	-0.043
H22	-1.251	1.823	-2.481	-1.459	-0.765	-0.241

Clc1ccc(/C=C\C=C\[C@@H]2CO2)cc1

Energy above the relaxed shape: 1.873 eV

atom	x (Å)	y (Å)	z (Å)	Fx (eV/Å)	Fy (eV/Å)	Fz (eV/Å)
Cl1	-0.298	-1.907	5.164	0.163	-0.433	0.915
C2	-0.427	-0.848	3.848	1.068	3.010	1.639
C3	-0.032	0.547	3.981	-0.270	-3.147	-0.768
C4	-0.114	1.341	2.858	0.280	-0.180	2.353
C5	-0.658	0.881	1.690	-0.237	-0.780	-2.553
C6	-0.715	1.814	0.552	-0.389	1.811	-1.861
C7	-0.450	1.585	-0.792	0.485	-2.625	2.854
C8	0.085	0.314	-1.283	0.098	-0.043	-4.076
C9	0.280	0.049	-2.697	-2.473	4.799	7.333
C10	0.768	-1.142	-3.130	1.662	-1.134	0.133
C11	1.522	-1.179	-4.325	1.359	1.351	-4.219
O12	0.164	-1.680	-4.212	-0.475	-1.135	-2.945
C13	-1.039	-0.470	1.545	-0.565	0.280	0.559
C14	-0.914	-1.311	2.711	-1.072	1.245	-4.383
H15	0.468	0.748	4.895	0.165	0.841	0.510
H16	0.268	2.320	2.994	0.089	0.905	-0.428
H17	-1.010	2.896	0.746	0.324	-1.539	0.153
H18	-0.603	2.319	-1.507	-0.252	1.487	-1.016
H19	0.327	-0.471	-0.598	0.207	-0.198	0.373
H20	-0.080	0.864	-3.283	0.117	0.045	-1.085
H21	1.036	-1.858	-2.454	0.575	-1.540	2.300
H22	1.598	-0.210	-4.954	-0.355	-1.520	1.215
H23	2.346	-1.854	-4.661	-1.045	0.082	0.984
H24	-1.552	-0.811	0.575	0.983	0.400	1.813
H25	-1.274	-2.269	2.573	-0.442	-1.983	0.196

CS(=O)(=O)C#CCc1ccc(N)cc1

Energy above the relaxed shape: 0.413 eV

atom	x (Å)	y (Å)	z (Å)	Fx (eV/Å)	Fy (eV/Å)	Fz (eV/Å)
C1	2.998	0.942	2.482	0.898	0.363	1.754
S2	1.639	1.511	3.431	-0.385	-1.030	1.897
O3	1.594	2.929	3.345	-0.132	0.376	-0.343
O4	1.681	0.903	4.751	0.059	0.442	-1.489
C5	0.291	0.823	2.603	0.051	0.135	-0.224
C6	-0.628	0.368	1.953	0.013	-0.080	0.116
C7	-1.735	-0.182	1.144	-0.377	0.687	1.635
C8	-1.344	-0.347	-0.276	-0.793	-3.221	1.110
C9	-0.941	0.665	-1.029	1.264	0.816	-3.537
C10	-0.585	0.430	-2.409	-0.060	1.428	1.806
C11	-0.620	-0.821	-2.948	-0.975	-0.791	1.122
N12	-0.269	-1.048	-4.234	0.432	-0.739	-2.025
C13	-1.053	-1.893	-2.121	0.371	-0.020	-0.191
C14	-1.381	-1.670	-0.812	-0.557	0.412	0.620
H15	3.046	-0.122	2.518	-0.105	-0.709	-0.060
H16	3.893	1.355	3.008	-0.696	-0.200	-0.498
H17	2.906	1.321	1.508	-0.022	0.478	-1.315
H18	-2.103	-1.101	1.626	0.370	0.108	-0.384
H19	-2.581	0.514	1.260	0.237	-0.037	-0.178
H20	-0.821	1.651	-0.657	-0.095	0.717	0.369
H21	-0.247	1.279	-2.993	-0.049	-0.108	-0.054
H22	-0.627	-1.876	-4.692	0.079	0.071	0.449
H23	-0.322	-0.280	-4.876	0.077	0.318	0.153
H24	-1.081	-2.904	-2.502	-0.014	0.009	-0.185
H25	-1.751	-2.491	-0.166	0.409	0.575	-0.549

C#CCCC(=O)C(=O)COc1ccccc1

Energy above the relaxed shape: 1.050 eV

atom	x (Å)	y (Å)	z (Å)	Fx (eV/Å)	Fy (eV/Å)	Fz (eV/Å)
C1	-6.253	-0.203	-0.093	-5.149	-3.158	-1.077
C2	-5.290	0.404	0.172	4.389	3.223	0.752
C3	-4.039	1.223	0.420	-1.587	-4.929	3.730
C4	-2.866	0.218	0.498	0.503	-0.561	1.561
C5	-1.569	0.938	0.893	-1.007	-1.661	-1.961
O6	-1.543	2.120	1.036	0.486	1.566	0.679
C7	-0.272	0.102	0.881	-0.374	2.338	2.231
O8	-0.300	-1.069	0.754	-0.035	-2.234	-0.790
C9	0.957	0.875	1.346	0.121	-1.255	-2.808
O10	2.066	0.034	1.381	-0.016	0.129	0.376
C11	2.633	-0.362	0.212	1.732	-0.711	1.319
C12	3.796	-1.140	0.399	-0.707	0.620	-2.644
C13	4.503	-1.539	-0.750	0.539	-1.278	1.935
C14	4.059	-1.268	-2.025	0.355	0.603	0.535
C15	2.982	-0.444	-2.132	-1.331	0.215	-2.169
C16	2.273	-0.014	-1.054	-2.493	1.832	0.535
H17	-7.202	-0.763	-0.278	1.688	0.929	0.273
H18	-3.906	1.881	-0.306	0.573	3.059	-3.008
H19	-4.170	1.688	1.416	0.245	0.091	-0.719
H20	-2.691	-0.370	-0.406	-0.082	0.321	-0.106
H21	-3.032	-0.594	1.279	-0.067	1.025	-0.806
H22	1.070	1.693	0.658	0.330	0.611	-0.440
H23	0.832	1.307	2.273	-0.460	0.612	2.139
H24	4.093	-1.374	1.369	0.539	-0.398	1.306
H25	5.376	-2.187	-0.570	-0.363	0.470	-0.312
H26	4.592	-1.546	-2.887	0.574	-0.544	-0.788
H27	2.540	-0.175	-3.104	0.620	-0.145	0.326
H28	1.379	0.649	-1.193	0.977	-0.770	-0.070

O=C(O)C[C@@H](O)/C=C\O

Energy above the relaxed shape: 0.390 eV

atom	x (Å)	y (Å)	z (Å)	Fx (eV/Å)	Fy (eV/Å)	Fz (eV/Å)
O1	-2.074	0.427	1.611	0.005	-0.043	-0.013
C2	-1.766	-0.651	1.154	0.025	0.047	0.012
O3	-2.422	-1.775	1.470	-0.027	-0.012	0.013
C4	-0.625	-0.893	0.209	-0.046	0.058	-0.001
C5	-0.115	0.402	-0.420	-0.394	-0.169	-0.067
O6	0.349	1.291	0.589	0.028	-0.001	-0.011
C7	0.991	0.120	-1.387	-3.174	-0.536	0.690
C8	2.183	0.582	-1.243	5.388	-1.133	-4.254
O9	2.813	1.347	-0.381	-0.520	0.765	1.385
H10	-3.111	-1.527	2.100	-0.001	-0.005	0.002
H11	-0.945	-1.601	-0.556	0.009	0.003	0.005
H12	0.183	-1.367	0.769	0.012	-0.018	0.009
H13	-0.950	0.875	-0.951	-0.027	0.005	0.034
H14	-0.400	1.454	1.176	0.031	-0.005	-0.017
H15	0.737	-0.506	-2.231	0.217	0.083	0.026
H16	2.966	0.274	-2.083	-1.737	0.572	1.698
H17	2.114	1.575	0.250	0.212	0.388	0.486

COO[C@@H]1CCC[C@@H](O)C1

Energy above the relaxed shape: 1.414 eV

atom	x (Å)	y (Å)	z (Å)	Fx (eV/Å)	Fy (eV/Å)	Fz (eV/Å)
C1	-2.816	2.130	1.312	1.151	-5.013	0.964
O2	-1.727	2.036	0.479	0.680	0.556	-2.612
O3	-0.625	1.415	1.153	-0.532	0.043	0.678
C4	-0.247	0.296	0.348	0.091	0.085	3.298
C5	0.747	-0.438	1.309	-2.527	-2.520	-3.191
C6	1.184	-1.717	0.579	0.360	-0.214	-2.888
C7	1.874	-1.359	-0.848	-1.376	-0.768	1.337
C8	0.866	-0.555	-1.659	0.961	1.405	-1.673
O9	-0.170	-1.412	-2.090	-1.112	0.046	-0.095
C10	0.308	0.746	-0.912	1.665	-3.361	-1.888
H11	-2.495	2.630	2.122	0.606	1.991	3.198
H12	-3.556	2.642	0.831	-1.991	0.945	-1.445
H13	-3.059	1.054	1.684	-0.362	1.746	-0.720
H14	-1.095	-0.359	0.238	-0.508	-0.200	-0.258
H15	1.600	0.080	1.432	2.698	2.231	0.785
H16	0.275	-0.698	2.221	-0.482	0.110	0.882
H17	0.434	-2.479	0.314	-0.383	0.711	0.429
H18	1.924	-2.274	1.069	1.061	-0.532	1.288
H19	2.178	-2.291	-1.415	-0.445	1.017	0.715
H20	2.765	-0.773	-0.635	0.039	0.158	-0.222
H21	1.419	-0.223	-2.599	-0.591	0.026	1.010
H22	-0.883	-0.889	-2.517	0.951	-0.486	0.502
H23	1.181	1.321	-0.787	0.785	1.243	0.328
H24	-0.391	1.179	-1.576	-0.739	0.781	-0.423